Dissociation curves, calculated (gas phase, molecules kept rigid in the shapes that they have in contact, zero with the same shapes far apart, machine-learned potential, ±0.4 kJ/mol):

CC(=O)SCBr and CF (fluoromethane), Br···C:

| distance (Å) | interaction energy (kJ/mol) |
| --- | --- |
| 3.52 | -13 |
| 3.72 | -16 |
| 3.92 | -17 |
| 4.12 | -16 |
| 4.32 | -15 |
| 4.62 | -13 |
| 4.92 | -10 |
| 5.42 | -7 |
| 5.92 | -5 |
| 6.92 | -2 |
| 7.92 | -1 |
| 9.92 | 0 |

C[O-] (methoxide) and Fc1ccccc1 (fluorobenzene), O···H:

| distance (Å) | interaction energy (kJ/mol) |
| --- | --- |
| 1.33 | -39 |
| 1.53 | -67 |
| 1.73 | -73 |
| 1.93 | -70 |
| 2.13 | -63 |
| 2.43 | -51 |
| 2.73 | -41 |
| 3.23 | -29 |
| 3.73 | -21 |
| 4.73 | -12 |
| 5.73 | -8 |
| 7.73 | -4 |

N#CCO and Nc1ccccc1 (aniline), H···N:

| distance (Å) | interaction energy (kJ/mol) |
| --- | --- |
| 1.53 | -23 |
| 1.73 | -44 |
| 1.93 | -49 |
| 2.13 | -46 |
| 2.33 | -41 |
| 2.63 | -32 |
| 2.93 | -24 |
| 3.43 | -15 |
| 3.93 | -10 |
| 4.93 | -4 |
| 5.93 | -2 |
| 7.93 | -1 |